**Conformers, computed (isolated molecules, atoms numbered as in the SMILES, hydrogens last, machine-learned potential, ±0.1 kcal/mol)**

Nc1cccc(Br)c1S(=O)(=O)Nc1nncs1

conformer	shape	energy above the lowest (kcal/mol)
1	H18-N1-C2-C3 17°; C6-C8-S9-O10 -51°; C8-S9-N12-C13 57°; S9-N12-C13-N14 -141°; hydrogen bond N1-H···O11 1.88 Å	0.00
2	H18-N1-C2-C3 169°; C6-C8-S9-O10 55°; C8-S9-N12-C13 -57°; S9-N12-C13-N14 138°; hydrogen bond N1-H···O11 1.87 Å	0.05
3	H18-N1-C2-C3 -141°; C6-C8-S9-O10 0°; C8-S9-N12-C13 64°; S9-N12-C13-N14 -137°; hydrogen bond N1-H···O11 2.04 Å	0.97
4	H18-N1-C2-C3 164°; C6-C8-S9-O10 48°; C8-S9-N12-C13 -54°; S9-N12-C13-N14 -8°; hydrogen bond N1-H···O11 1.89 Å	2.04

O=C(O)c1nccc2[nH]nc(/C=N/c3ccccc3)c12

conformer	shape	energy above the lowest (kcal/mol)
1	O1-C2-O3-H21 179°; O1-C2-C4-N5 -178°; N10-C11-C12-N13 40°; C12-N13-C14-C15 142°; hydrogen bond O3-H···N5 1.92 Å	0.00
2	O1-C2-O3-H21 -170°; O1-C2-C4-N5 155°; N10-C11-C12-N13 144°; C12-N13-C14-C15 50°; hydrogen bond O3-H···N5 1.99 Å	2.12
3	O1-C2-O3-H21 4°; O1-C2-C4-N5 88°; N10-C11-C12-N13 177°; C12-N13-C14-C15 42°	2.44
4	O1-C2-O3-H21 1°; O1-C2-C4-N5 -155°; N10-C11-C12-N13 29°; C12-N13-C14-C15 -43°	4.83

O=C(O)c1nccc2[nH]nc(/C=N\c3ccccc3)c12

conformer	shape	energy above the lowest (kcal/mol)
1	O1-C2-O3-H21 174°; O1-C2-C4-N5 -165°; N10-C11-C12-N13 -117°; C12-N13-C14-C15 63°; hydrogen bond O3-H···N5 1.98 Å	0.00
2	O1-C2-O3-H21 180°; O1-C2-C4-N5 -180°; N10-C11-C12-N13 -56°; C12-N13-C14-C15 122°; hydrogen bond O3-H···N5 1.95 Å	0.33
3	O1-C2-O3-H21 -180°; O1-C2-C4-N5 179°; N10-C11-C12-N13 -53°; C12-N13-C14-C15 122°; hydrogen bond O3-H···N5 1.95 Å	0.36